Molecules relaxed and distorted, computed positions (Å). Atoms in the order of the SMILES, hydrogens last

**CC(=O)CC(=O)Cc1ccc([N+](=O)[O-])cc1**

Relaxed:
atom	x (Å)	y (Å)	z (Å)
C1	-1.673	4.042	-0.019
C2	-0.747	2.865	-0.106
O3	0.309	2.899	-0.697
C4	-1.224	1.579	0.556
C5	-1.814	0.670	-0.512
O6	-3.009	0.522	-0.616
C7	-0.834	-0.007	-1.454
C8	0.117	-0.915	-0.720
C9	1.425	-0.510	-0.450
C10	2.293	-1.340	0.245
C11	1.830	-2.575	0.670
N12	2.743	-3.460	1.403
O13	2.308	-4.540	1.774
O14	3.883	-3.065	1.597
C15	0.535	-3.006	0.424
C16	-0.319	-2.164	-0.274
H17	-2.663	3.752	-0.374
H18	-1.785	4.339	1.025
H19	-1.286	4.871	-0.602
H20	-0.360	1.098	1.013
H21	-1.996	1.774	1.296
H22	-1.421	-0.561	-2.184
H23	-0.266	0.773	-1.965
H24	1.757	0.464	-0.782
H25	3.309	-1.048	0.459
H26	0.219	-3.975	0.773
H27	-1.332	-2.481	-0.480

0.507 eV higher:
atom	x (Å)	y (Å)	z (Å)
C1	-1.650	4.063	-0.041
C2	-0.760	2.889	-0.102
O3	0.327	2.926	-0.670
C4	-1.196	1.608	0.522
C5	-1.843	0.657	-0.475
O6	-3.006	0.520	-0.623
C7	-0.840	-0.028	-1.456
C8	0.129	-0.904	-0.712
C9	1.392	-0.536	-0.430
C10	2.278	-1.367	0.237
C11	1.823	-2.596	0.667
N12	2.716	-3.453	1.426
O13	2.302	-4.554	1.746
O14	3.898	-3.103	1.567
C15	0.519	-3.052	0.425
C16	-0.357	-2.187	-0.293
H17	-2.644	3.776	-0.335
H18	-1.774	4.320	1.004
H19	-1.320	4.886	-0.604
H20	-0.370	1.113	1.004
H21	-1.994	1.775	1.308
H22	-1.454	-0.555	-2.186
H23	-0.289	0.766	-1.969
H24	1.759	0.450	-0.794
H25	3.292	-1.043	0.444
H26	0.193	-3.992	0.785
H27	-1.324	-2.485	-0.446

**C/C(=C\Br)c1ccc(F)cc1**

Relaxed:
atom	x (Å)	y (Å)	z (Å)
C1	-0.846	-2.315	0.415
C2	-0.080	-1.395	-0.483
C3	0.508	-1.771	-1.623
Br4	0.442	-3.512	-2.338
C5	0.041	0.027	-0.073
C6	0.237	0.365	1.269
C7	0.371	1.690	1.664
C8	0.297	2.678	0.701
F9	0.417	3.962	1.076
C10	0.089	2.389	-0.635
C11	-0.043	1.059	-1.013
H12	-1.838	-1.910	0.610
H13	-0.947	-3.303	-0.024
H14	-0.344	-2.424	1.377
H15	1.090	-1.100	-2.233
H16	0.299	-0.411	2.017
H17	0.532	1.959	2.698
H18	0.016	3.192	-1.353
H19	-0.238	0.819	-2.048

1.886 eV higher:
atom	x (Å)	y (Å)	z (Å)
C1	-0.797	-2.342	0.384
C2	-0.125	-1.400	-0.550
C3	0.582	-1.874	-1.650
Br4	0.479	-3.479	-2.318
C5	0.058	0.014	-0.023
C6	0.243	0.466	1.260
C7	0.409	1.670	1.665
C8	0.295	2.712	0.721
F9	0.482	3.969	1.046
C10	0.069	2.422	-0.636
C11	-0.086	1.109	-1.072
H12	-1.805	-1.876	0.545
H13	-0.928	-3.373	-0.039
H14	-0.389	-2.440	1.371
H15	1.019	-1.056	-2.262
H16	0.321	-0.439	2.029
H17	0.491	1.956	2.676
H18	0.004	3.187	-1.328
H19	-0.216	0.891	-2.012